Reaction energies, computed (isolated molecules, 298.15 K, machine-learned potential, ±0.7 kcal/mol)

reaction                                                               type                                          heat of reaction (kcal/mol)  ΔG (kcal/mol)  log10 K
O=[N+]([O-])C=CC(O)c1cccs1 + C ⇌ Cc1cccs1 + O=[N+]([O-])C=CCO          exchange of groups with methane               5.0                          1.9            -1.4
O=[N+]([O-])C=CC(O)c1cccs1 + BrBr ⇌ O=[N+]([O-])C(Br)C(Br)C(O)c1cccs1  addition of bromine to the C=C bond           -21.8                        -9.6           7.0
O=[N+]([O-])C=CC(O)c1cccs1 + Br ⇌ O=[N+]([O-])C(Br)CC(O)c1cccs1        addition of hydrogen bromide to the C=C bond  -14.5                        -3.6           2.7
O=[N+]([O-])C=CC(O)c1cccs1 + O ⇌ O=[N+]([O-])C(O)CC(O)c1cccs1          addition of water to the C=C bond             -17.7                        -5.8           4.2